# Reaction thermochemistry, calculated (gas phase, 298.15 K, ±0.6 to 1.2 kcal/mol)

reaction: type | ΔH (kcal/mol)
CP(C)C(Oc1c(O)c(NN)nn1C#N)P(C)C + water, O = CP(C)C(Oc1c(O)c(NN)nn1C(N)=O)P(C)C: addition of water to the C≡N bond | -35.9
CP(C)C(Oc1c(O)c(NN)nn1C#N)P(C)C + chlorine, ClCl = CP(C)C(Cl)(Oc1c(O)c(NN)nn1C#N)P(C)C + hydrogen chloride, Cl: chlorination of a saturated carbon | -29.0
CP(C)C(Oc1c(O)c(NN)nn1C#N)P(C)C + chlorine, ClCl = CP(C)C(Oc1c(O)c(NN)nn1C#N)P(C)CCl + hydrogen chloride, Cl: chlorination of a saturated carbon | -24.3
CP(C)C(S)P(CCO)c1ccnn1[Si](C)(C)CCN = C=CP(c1ccnn1[Si](C)(C)CCN)C(S)P(C)C + water, O: loss of water | 14.3
CP(C)C(S)P(CCO)c1ccnn1[Si](C)(C)CCN + chlorine, ClCl = CP(C)C(S)P(CCO)c1cc(Cl)nn1[Si](C)(C)CCN + hydrogen chloride, Cl: chlorination of the aromatic ring | -25.5
CP(C)C(S)P(CCO)c1ccnn1[Si](C)(C)CCN + nitric acid, O[N+](=O)[O-] = CP(C)C(S)P(CCO)c1c([N+](=O)[O-])cnn1[Si](C)(C)CCN + water, O: nitration of the aromatic ring with nitric acid | -25.4
CP(C)C(S)P(CCO)c1ccnn1[Si](C)(C)CCN + methane, C = CCP(c1ccnn1[Si](C)(C)CCN)C(S)P(C)C + methanol, CO: exchange of groups with methane | 9.0
CP(C)C(S)P(CCO)c1ccnn1[Si](C)(C)CCN + nitric acid, O[N+](=O)[O-] = CP(C)C(S)P(CCO)c1cc([N+](=O)[O-])nn1[Si](C)(C)CCN + water, O: nitration of the aromatic ring with nitric acid | -28.4
CP(C)C(S)P(CCO)c1ccnn1[Si](C)(C)CCN + chlorine, ClCl = CP(CCl)C(S)P(CCO)c1ccnn1[Si](C)(C)CCN + hydrogen chloride, Cl: chlorination of a saturated carbon | -20.6
CP(C)C(S)P(CCO)c1ccnn1[Si](C)(C)CCN + chlorine, ClCl = CP(C)C(S)P(CCO)c1c(Cl)cnn1[Si](C)(C)CCN + hydrogen chloride, Cl: chlorination of the aromatic ring | -22.9
CP(C)C(S)P(CCO)c1ccnn1[Si](C)(C)CCN = CP(C)C(S)P(CC=O)c1ccnn1[Si](C)(C)CCN + hydrogen, [H][H]: loss of hydrogen from the alcohol | 21.6
CP(C)C1(Br)Cc2cnnnc2CC(CCO)C1 = CP(C)C1=Cc2cnnnc2CC(CCO)C1 + hydrogen bromide, Br: loss of hydrogen bromide | 15.7
CP(C)C1(Br)Cc2cnnnc2CC(CCO)C1 = C=CC1Cc2nnncc2CC(Br)(P(C)C)C1 + water, O: loss of water | 9.5
CP(C)C1(Br)Cc2cnnnc2CC(CCO)C1 + chlorine, ClCl = CP(C)C1(Br)Cc2c(Cl)nnnc2CC(CCO)C1 + hydrogen chloride, Cl: chlorination of the aromatic ring | -28.8
CP(C)C1(Br)Cc2cnnnc2CC(CCO)C1 + chlorine, ClCl = CP(C)C1(Br)CC(CCO)Cc2nnncc2C1Cl + hydrogen chloride, Cl: chlorination of a saturated carbon | -24.7
CP(C)C1(Br)Cc2cnnnc2CC(CCO)C1 = CP(C)C1=CC(CCO)Cc2nnncc2C1 + hydrogen bromide, Br: loss of hydrogen bromide | 17.6
CP(C)C1(Br)Cc2cnnnc2CC(CCO)C1 + ammonia, N = CP(C)C1(N)Cc2cnnnc2CC(CCO)C1 + hydrogen bromide, Br: exchange of bromine for amino | 6.4
CP(C)C1(Br)Cc2cnnnc2CC(CCO)C1 + hydrogen chloride, Cl = CP(C)C1(Cl)Cc2cnnnc2CC(CCO)C1 + hydrogen bromide, Br: exchange of bromine for chlorine | 3.2
CP(C)C1(Br)Cc2cnnnc2CC(CCO)C1 + methane, C = CCC1Cc2nnncc2CC(Br)(P(C)C)C1 + methanol, CO: exchange of groups with methane | 6.2
CP(C)C1(CN2CC(NN)C2(CCO)C(O)=NO)CCCC1 = CP(C)C1(CN2CC(NN)C2(CC=O)C(O)=NO)CCCC1 + hydrogen, [H][H]: loss of hydrogen from the alcohol | 17.2
CP(C)C1(CN2CC(NN)C2(CCO)C(O)=NO)CCCC1 + chlorine, ClCl = CP(C)C1(C(Cl)N2CC(NN)C2(CCO)C(O)=NO)CCCC1 + hydrogen chloride, Cl: chlorination of a saturated carbon | -31.4
CP(C)C1(CN2CC(NN)C2(CCO)C(O)=NO)CCCC1 + chlorine, ClCl = CP(CCl)C1(CN2CC(NN)C2(CCO)C(O)=NO)CCCC1 + hydrogen chloride, Cl: chlorination of a saturated carbon | -20.2
CP(C)C1(CN2CC(NN)C2(CCO)C(O)=NO)CCCC1 + hydrogen, [H][H] = CP(C)C1(CN2CC(NN)C2(CCO)C(O)NO)CCCC1: hydrogenation of the C=N bond | -4.4
CP(C)C1(CN2CC(NN)C2(CCO)C(O)=NO)CCCC1 = C=CC1(C(O)=NO)C(NN)CN1CC1(P(C)C)CCCC1 + water, O: loss of water | 13.9
CP(C)C1(CN2CC(NN)C2(CCO)C(O)=NO)CCCC1 + methane, C = ethanol, CCO + CP(C)C1(CN2CC(NN)C2(C)C(O)=NO)CCCC1: exchange of groups with methane | 6.0
CP(C)C1(CN2CC(NN)C2(CCO)C(O)=NO)CCCC1 + methane, C = CP(C)C1(CN2CC(NN)C2(C)CCO)CCCC1 + OC=NO: exchange of groups with methane | 9.5
CP(C)C1(Cl)CCNC1 = CP(C)C1=CNCC1 + hydrogen chloride, Cl: loss of hydrogen chloride | 10.4
CP(C)C1(Cl)CCNC1 + water, O = CP(C)C1(O)CCNC1 + hydrogen chloride, Cl: exchange of chlorine for hydroxyl | 5.6
CP(C)C1(Cl)CCNC1 + chlorine, ClCl = CP(C)C1(Cl)CNCC1Cl + hydrogen chloride, Cl: chlorination of a saturated carbon | -27.9
CP(C)C1(Cl)CCNC1 + chlorine, ClCl = CP(CCl)C1(Cl)CCNC1 + hydrogen chloride, Cl: chlorination of a saturated carbon | -25.1
CP(C)C1(Cl)CCNC1 = CP(C)C1=CCNC1 + hydrogen chloride, Cl: loss of hydrogen chloride | 15.2
CP(C)C1(N)CC(F)CCCC1C(F)F + methane, C = CC1CCCC(F)CC1(N)P(C)C + FCF: exchange of groups with methane | 9.0
CP(C)C1(N)CC(F)CCCC1C(F)F + chlorine, ClCl = CP(C)C1(N)CC(F)C(Cl)CCC1C(F)F + hydrogen chloride, Cl: chlorination of a saturated carbon | -29.3
CP(C)C1(N)CC(F)CCCC1C(F)F + chlorine, ClCl = CP(C)C1(N)C(Cl)C(F)CCCC1C(F)F + hydrogen chloride, Cl: chlorination of a saturated carbon | -23.2